# Enthalpies of isomers (computed, gas phase, 298.15 K)

## C15H21N3O (±0.04 eV)

isomer: enthalpy above the lowest of these (eV)
- N[C@@H]1C[C@@H]2CCC[C@H](NC(=O)c3ccncc3)[C@H]2C1: 0.143
- c1ncc2c(n1)C[C@@H]2OCN1CC[C@@H]2CCCC[C@H]21: 2.537
- O=C(c1nccnn1)C1CC[C@@H]2CCCC[C@H]2CC1: 1.974
- C[C@@H]1C[C@@H]2CC[C@@H](CC=O)Cc3nncnc3[C@H]2C1: 1.780
- O=C(N[C@@H]1CCCNC1)c1nccc2c1CCCC2: 0.000
- C(=N\[C@@H]1C[C@@H]2CCO[C@@H]2CCCN1)/c1cccnc1: 2.015

## C9H17NO (±0.009 eV)

- CN(/C=C/CCO)CC1CC1: 0.000
- CN(/C=C\CCO)CC1CC1: 0.162

## C11H16O2 (±0.01 eV)

- C=C/C=C(\COC)C(=O)C1CCC1: 0.000
- C=C/C=C(/COC)C(=O)C1CCC1: 0.016

## C14H13N (±0.011 eV)

- Cc1ccc(/C=C/C=C/C=C\C#N)cc1: 0.000
- Cc1ccc(/C=C/C=C/C=C/C#N)cc1: 0.016
- Cc1ccc(/C=C/C=C\C=C/C#N)cc1: 0.081
- Cc1ccc(/C=C/C=C\C=C\C#N)cc1: 0.086